**Enthalpies of isomers (calculated, gas phase, 298.15 K, from a machine-learned potential, ±0.3 kcal/mol)**

C4H4O2

| isomer | ΔH relative to the lowest isomer listed (kcal/mol) |
| --- | --- |
| O=C/C=C/C=O | 0.0 |
| O=C=C/C=C\O | 7.7 |
| O=C=C[C@@H]1CO1 | 25.0 |
| CC#C/C=[O+]\[O-] | 110.6 |

C15H28N2O

| isomer | ΔH relative to the lowest isomer listed (kcal/mol) |
| --- | --- |
| CN([C@@H]1CCCCN1)[C@@H]1CCC[C@@H]2CCCO[C@H]21 | 0.0 |
| CN([C@@H]1CCCCN1)[C@H]1CCC[C@@H]2CCCO[C@@H]21 | 4.2 |
| CN([C@@H]1CCCCN1)[C@@H]1CCC[C@H]2CCCO[C@@H]21 | 5.6 |
| CN([C@@H]1CCCCN1)[C@@H]1CCC[C@@H]2CCCO[C@@H]21 | 12.6 |

C11H9ClO

| isomer | ΔH relative to the lowest isomer listed (kcal/mol) |
| --- | --- |
| C=C/C=C(\Cl)C(=O)c1ccccc1 | 0.0 |
| C=C/C=C(/Cl)C(=O)c1ccccc1 | 1.8 |